Electron affinities of radicals, computed (isolated molecules, 298.15 K, machine-learned potential, ±2 kJ/mol)

radical: anion; electron affinity (kJ/mol)
- COC(=O)C=CC(C=O)C[NH]: COC(=O)C=CC(C=O)C[NH-]; 148
- CO[C](C=O)C=CC(C)C: CO[C-](C=O)C=CC(C)C; 162
- CO[C](C=O)C=CB(O)O: CO[C-](C=O)C=CB(O)O; 214
- CO[C](C=O)C=CC(N)=O: CO[C-](C=O)C=CC(N)=O; 224
- COC(=O)C=C[C](C=O)CN: COC(=O)C=C[C-](C=O)CN; 265
- COC(=O)[C](C=O)C=C[Si](C)(C)C: COC(=O)[C-](C=O)C=C[Si](C)(C)C; 270
- COC(=O)[C](C=O)C=Cc1ccc(C#N)cc1: COC(=O)[C-](C=O)C=Cc1ccc(C#N)cc1; 300
- COC(C=O)C=CC([NH])=O: COC(C=O)C=CC([NH-])=O; 324
- COC(C=O)C=CB([O])O: COC(C=O)C=CB([O-])O; 325